Heats of reaction (calculated, isolated molecules, 298.15 K, machine-learned potential, ±0.7 kcal/mol)

reaction,type,ΔH (kcal/mol),ΔG (kcal/mol),log10 K
NS(=O)(=O)C1CCCC2CC21 + [H][H] (hydrogen) → NS(=O)(=O)C1CCCCCC1,opening of the three-membered ring with hydrogen,-31.1,-22.9,16.8
NS(=O)(=O)C1CCCC2OCSCC21 + OO (hydrogen peroxide) → NS(=O)(=O)C1CCCC2OCS(=O)CC21 + O (water),oxidation of the sulfur atom with hydrogen peroxide,-49.1,-48.0,35.2